Tautomeric equilibria, computed (gas phase, 298.15 K, ±0.7 kcal/mol)

tautomer A: tautomer B; ΔH (A to B) (kcal/mol); ΔG (A to B) (kcal/mol); B at equilibrium (%)
C=CC(OC(=O)CB(O)O)Oc1ccccc1: C=CC(OC(O)=CB(O)O)Oc1ccccc1; 17.8; 17.8; <1